**Calculated conformers of c1ccc(ON2CCCO2)cc1 (isolated molecules, atoms numbered as in the SMILES, hydrogens last, from a machine-learned potential, ±0.1 kcal/mol)**

conformer	shape	energy above the lowest (kcal/mol)
1	C3-C4-O5-N6 -174°; C4-O5-N6-C7 166°	0.00
2	C3-C4-O5-N6 169°; C4-O5-N6-C7 -162°	5.07